Deprotonation enthalpies (computed, gas phase, 298.15 K, ±0.5 kcal/mol)

CCOc1nnc(C=NO)cc1N:

ion formed,atom,deprotonation enthalpy (kcal/mol)
CCOc1nnc(C=NO)cc1[NH-],N,340.8
CCOc1nnc(C=N[O-])cc1N,O,351.1

CCOc1nnc(F)[nH]1:

ion formed,atom,deprotonation enthalpy (kcal/mol)
CCOc1nnc(F)[n-]1,N,328.5

CCOc1nnc(F)cc1NN:

ion formed,atom,deprotonation enthalpy (kcal/mol)
CCOc1nnc(F)cc1[N-]N,N,343.4
CCOc1nnc(F)cc1N[NH-],N,360.0

CCOc1nnc(N)s1:

ion formed,atom,deprotonation enthalpy (kcal/mol)
CCOc1nnc([NH-])s1,N,351.0

CCOc1nnc(NC(=O)n2nccn2)cc1OC:

ion formed,atom,deprotonation enthalpy (kcal/mol)
CCOc1nnc([N-]C(=O)n2nccn2)cc1OC,N,339.8

CCOc1nnc[nH]1:

ion formed,atom,deprotonation enthalpy (kcal/mol)
CCOc1nnc[n-]1,N,338.4

CCOc1nnn[nH]1:

ion formed,atom,deprotonation enthalpy (kcal/mol)
CCOc1nnn[n-]1,N,331.9